**Calculated electron affinities of radicals (gas phase, 298.15 K, machine-learned potential, ±0.02 eV)**

| radical | anion | electron affinity (eV) |
| --- | --- | --- |
| [C]#Cc1ccc(C=C)o1 | [C-]#Cc1ccc(C=C)o1 | 3.061 |
| [C]#Cc1ccc(F)o1 | [C-]#Cc1ccc(F)o1 | 3.143 |